Relaxed molecules: calculated positions (Å); atoms in no particular order

atom x y z
C1 -0.43 -0.20 -0.77
H2 -0.76 -1.16 -2.73
C3 1.74 -1.60 -0.65
B4 -0.84 2.20 1.23
C5 -1.05 -1.24 -1.67
O6 -1.80 -2.12 -1.32
H7 2.80 -1.55 -0.91
O8 -1.19 3.16 2.14
C9 -0.89 -0.33 0.65
H10 1.28 -2.39 -1.25
H11 1.55 0.51 -0.32
H12 -0.22 3.61 0.06
H13 1.94 -2.74 0.92
H14 1.34 -0.01 -1.99
H15 -1.40 0.41 2.50
H16 -1.58 2.80 2.94
C17 1.10 -0.26 -0.95
O18 1.58 -1.87 0.74
H19 -0.74 0.77 -1.17
H20 -1.08 -1.34 0.98
O21 -0.28 2.65 0.06
C22 -1.07 0.69 1.50

SMILES: O=C[C@@H](/C=C\B(O)O)CCO

atom x y z
H1 0.55 -0.86 -0.63
N2 -1.00 1.46 -2.21
H3 -0.88 2.17 -2.91
O4 1.25 1.20 -1.96
C5 0.10 0.92 -1.64
N6 -1.56 -0.52 -0.51
H7 1.12 1.10 0.76
H8 -1.90 1.21 -1.85
H9 1.45 -2.04 2.96
H10 -0.60 1.49 0.93
S11 -0.05 -0.35 2.28
H12 -1.77 -0.93 0.39
C13 0.12 0.67 0.80
H14 1.33 -2.03 1.20
C15 1.40 -1.40 2.08
H16 2.30 -0.80 2.03
H17 -1.70 -1.24 -1.20
C18 -0.18 -0.06 -0.51

SMILES: CSC[C@@H](N)C(N)=O

atom x y z
C1 2.20 2.89 -1.33
C2 1.45 1.76 -1.05
H3 -1.91 0.00 1.08
C4 1.95 4.08 -0.66
O5 -1.48 0.88 0.90
H6 -0.09 -3.15 -1.16
H7 1.65 0.84 -1.59
O8 -1.75 -4.38 1.51
H9 2.98 2.84 -2.08
H10 -0.62 3.05 1.30
C11 0.17 3.01 0.57
O12 -1.91 -1.62 0.91
C13 -0.37 0.62 0.24
C14 -0.01 -0.67 -0.08
H15 0.50 -3.40 0.48
C16 0.93 4.14 0.28
C17 0.44 1.81 -0.09
C18 -0.85 -1.78 0.28
H19 0.91 -0.86 -0.60
H20 -1.11 -5.18 -0.22
H21 2.54 4.96 -0.88
H22 0.73 5.06 0.80
C23 -1.46 -4.22 0.13
C24 -0.40 -3.16 -0.11
H25 -2.36 -3.96 -0.43
H26 -2.13 -3.54 1.79

SMILES: O=C(/C=C(\O)c1ccccc1)CCO

atom x y z
H1 -0.86 -1.73 1.03
H2 -1.16 -1.89 -2.74
C3 0.13 1.51 0.79
H4 1.63 -0.81 -4.71
H5 -1.20 -2.90 -1.30
O6 1.41 0.22 -2.41
H7 1.38 -2.13 0.52
H8 1.15 -2.89 -1.71
H9 1.62 -0.53 -0.14
C10 -1.31 -0.80 -0.83
C11 -0.92 0.32 2.57
C12 0.14 2.66 1.56
H13 -2.37 -0.84 -0.61
H14 0.54 1.54 -0.22
H15 0.57 3.58 1.16
C16 -0.83 -1.96 -1.70
N17 -0.31 3.81 3.65
C18 -0.44 -0.92 0.43
C19 -0.41 0.32 1.28
H20 -1.34 -0.59 2.98
H21 -0.29 4.67 3.13
C22 0.94 -1.37 -0.11
H23 -1.31 1.45 4.36
C24 -0.91 1.47 3.35
C25 1.24 -0.96 -2.61
C26 0.71 -1.90 -1.54
H27 0.74 -2.28 -4.24
H28 2.46 -2.15 -3.88
H29 -1.10 0.15 -1.33
C30 -0.38 2.66 2.85
C31 1.53 -1.58 -3.95
H32 -1.02 3.85 4.37

SMILES: CC(=O)[C@@H]1CC[C@H](c2ccc(N)cc2)C1

atom x y z
H1 0.78 0.16 2.98
O2 1.31 0.92 3.21
C3 0.35 1.97 1.24
H4 0.75 -2.35 -1.42
O5 0.16 0.06 -0.25
H6 -2.11 0.43 2.07
C7 -0.22 -1.20 -2.94
H8 -0.31 2.57 1.87
C9 1.61 1.61 2.02
H10 2.28 1.02 1.38
C11 -1.64 -1.05 0.43
H12 2.14 2.52 2.32
H13 0.81 0.30 -2.28
H14 0.62 2.58 0.37
C15 -0.24 -1.92 -1.59
C16 -0.38 0.76 0.80
H17 -2.42 -1.80 0.50
C18 -1.48 0.11 1.25
H19 -0.95 -2.75 -1.63
C20 -0.63 -1.04 -0.46
H21 -0.08 -1.92 -3.74
H22 -1.19 -0.71 -3.09
O23 0.84 -0.27 -3.05

SMILES: OCCc1ccc(CCO)o1

atom x y z
C1 -1.24 1.34 -4.63
H2 1.06 0.60 0.56
C3 1.24 -0.19 4.51
H4 1.97 0.26 5.17
C5 1.27 0.10 3.15
C6 -0.36 -0.78 -0.08
H7 -1.25 -2.24 4.72
H8 -0.01 -1.32 -2.11
H9 -1.05 -1.58 0.17
C10 0.33 -0.49 2.30
H11 -0.82 2.58 -2.99
H12 1.57 1.66 -3.16
O13 0.63 0.61 -1.74
C14 -0.30 -0.43 -1.53
N15 0.36 -1.02 5.07
C16 -0.52 1.71 -3.57
C17 -0.59 -1.35 2.89
H18 -1.36 -1.84 2.30
H19 0.90 0.12 -3.74
H20 -1.30 -0.14 -1.88
C21 0.37 -0.18 0.86
H22 2.01 0.78 2.75
H23 -0.95 0.48 -5.22
C24 0.71 1.00 -3.10
C25 -0.54 -1.58 4.25
H26 -2.11 1.90 -4.95

SMILES: C=CCOC/C=C/c1ccncc1